## Conformers of O[C@@H](c1nccc2nnccc12)[C@H]1CCc2n[nH]nc21 (computed, isolated molecules, atoms numbered as in the SMILES, hydrogens last, ±0.1 kcal/mol)

{"conformer": "1", "shape": "H21-O1-C2-C3 -30°; O1-C2-C3-N4 33°; O1-C2-C13-C14 65°; hydrogen bond O1-H···N4 2.07 Å", "relative_energy_kcal_per_mol": 0.00}
{"conformer": "2", "shape": "H21-O1-C2-C3 -13°; O1-C2-C3-N4 16°; O1-C2-C13-C14 -50°; hydrogen bond O1-H···N4 1.98 Å", "relative_energy_kcal_per_mol": 0.55}
{"conformer": "3", "shape": "H21-O1-C2-C3 -33°; O1-C2-C3-N4 38°; O1-C2-C13-C14 58°; hydrogen bond O1-H···N4 2.11 Å", "relative_energy_kcal_per_mol": 0.98}
{"conformer": "4", "shape": "H21-O1-C2-C3 -48°; O1-C2-C3-N4 40°; O1-C2-C13-C14 -178°", "relative_energy_kcal_per_mol": 2.06}
{"conformer": "5", "shape": "H21-O1-C2-C3 -76°; O1-C2-C3-N4 123°; O1-C2-C13-C14 179°", "relative_energy_kcal_per_mol": 2.63}